**Conformers, computed (gas phase, atoms numbered as in the SMILES, hydrogens last, ±0.1 kcal/mol)**

**CNS(=O)(=O)CC#N**

conformer: shape | energy above the lowest (kcal/mol)
1: C1-N2-S3-O4 47°; N2-S3-C6-C7 -51° | 0.00
2: C1-N2-S3-O4 11°; N2-S3-C6-C7 -58° | 1.04
3: C1-N2-S3-O4 -150°; N2-S3-C6-C7 56° | 1.15
4: C1-N2-S3-O4 13°; N2-S3-C6-C7 177° | 2.58

14
CNS(=O)(=O)CC#N conformer 1, 0.00 kcal/mol
C 0.082 -1.466 1.141
N 0.810 -0.225 0.896
S 0.009 1.121 0.503
O -1.092 1.261 1.392
O 0.979 2.141 0.308
C -0.746 0.805 -1.106
C 0.235 0.302 -2.053
N 1.040 -0.144 -2.753
H -0.216 -1.967 0.218
H 0.722 -2.131 1.713
H -0.797 -1.234 1.734
H 1.690 -0.299 0.405
H -1.168 1.753 -1.433
H -1.548 0.083 -0.964

14
CNS(=O)(=O)CC#N conformer 2, 1.04 kcal/mol
C -0.672 -0.110 -1.921
N 0.410 -0.082 -0.941
S 0.290 -0.910 0.443
O -0.830 -1.789 0.376
O 1.595 -1.353 0.799
C -0.188 0.341 1.637
C 0.781 1.423 1.711
N 1.540 2.293 1.749
H -0.809 -1.095 -2.360
H -1.601 0.191 -1.444
H -0.435 0.612 -2.696
H 1.357 -0.064 -1.286
H -0.275 -0.175 2.591
H -1.164 0.720 1.342

14
CNS(=O)(=O)CC#N conformer 3, 1.15 kcal/mol
C 1.285 -1.591 0.019
N 0.043 -0.947 0.420
S -0.050 0.584 0.902
O -1.128 0.680 1.825
O 1.260 1.066 1.189
C -0.547 1.492 -0.566
C -1.787 0.977 -1.125
N -2.758 0.538 -1.573
H 1.683 -2.214 0.817
H 1.115 -2.196 -0.868
H 2.017 -0.822 -0.208
H -0.738 -1.509 0.714
H 0.261 1.414 -1.290
H -0.657 2.530 -0.257

14
CNS(=O)(=O)CC#N conformer 4, 2.58 kcal/mol
C -1.082 -1.307 1.285
N -0.476 0.020 1.174
S -0.401 0.733 -0.290
O -1.231 0.038 -1.214
O -0.499 2.138 -0.078
C 1.296 0.375 -0.749
C 1.591 0.864 -2.088
N 1.844 1.246 -3.148
H -2.132 -1.312 1.001
H -0.972 -1.636 2.314
H -0.546 -2.003 0.645
H -0.757 0.696 1.868
H 1.938 0.854 -0.014
H 1.426 -0.705 -0.706

**C=CC[C@H]1NC(=O)[C@@H]1CC**

1: C1-C2-C3-C4 -113°; C2-C3-C4-N5 67°; C6-C8-C9-C10 -173° | 0.00
2: C1-C2-C3-C4 -112°; C2-C3-C4-N5 67°; C6-C8-C9-C10 73° | 0.03
3: C1-C2-C3-C4 114°; C2-C3-C4-N5 -174°; C6-C8-C9-C10 73° | 0.36
4: C1-C2-C3-C4 116°; C2-C3-C4-N5 -174°; C6-C8-C9-C10 -173° | 0.40
5: C1-C2-C3-C4 -114°; C2-C3-C4-N5 -173°; C6-C8-C9-C10 -174° | 0.44

**NC(=O)c1ccc(N[C@](N)(O[C@H]2CCCNC2)c2cc[nH]c2)nc1**

1: H25-N1-C2-O3 -10°; N1-C2-C4-C5 15°; C6-C7-N8-C9 -21°; C7-N8-C9-N10 -168°; N8-C9-N10-H30 170°; O11 on C12 equatorial | 0.00
2: H25-N1-C2-O3 -159°; N1-C2-C4-C5 -167°; C6-C7-N8-C9 -37°; C7-N8-C9-N10 -174°; N8-C9-N10-H30 177°; O11 on C12 axial | 1.01
3: H25-N1-C2-O3 10°; N1-C2-C4-C5 165°; C6-C7-N8-C9 19°; C7-N8-C9-N10 -69°; N8-C9-N10-H30 -179°; O11 on C12 equatorial | 1.29
4: H25-N1-C2-O3 9°; N1-C2-C4-C5 167°; C6-C7-N8-C9 -32°; C7-N8-C9-N10 49°; N8-C9-N10-H30 58°; O11 on C12 axial | 2.09
5: H25-N1-C2-O3 11°; N1-C2-C4-C5 -17°; C6-C7-N8-C9 -155°; C7-N8-C9-N10 -72°; N8-C9-N10-H30 46°; O11 on C12 axial; hydrogen bond N10-H···N23 2.17 Å | 3.78